Deprotonation enthalpies, calculated (gas phase, 298.15 K, machine-learned potential, ±1.9 kJ/mol):

**CS(=O)c1cc([Si](C)(C)C)n[nH]1**

ion formed,atom,deprotonation enthalpy (kJ/mol)
CS(=O)c1cc([Si](C)(C)C)n[n-]1,N,1409
[CH2-]S(=O)c1cc([Si](C)(C)C)n[nH]1,C,1510

**CS(=O)c1cc[nH]n1**

ion formed,atom,deprotonation enthalpy (kJ/mol)
CS(=O)c1cc[n-]n1,N,1422
[CH2-]S(=O)c1cc[nH]n1,C,1573

**CS(=O)c1ccn[nH]1**

ion formed,atom,deprotonation enthalpy (kJ/mol)
CS(=O)c1ccn[n-]1,N,1421
[CH2-]S(=O)c1ccn[nH]1,C,1513

**CSc1cc(Br)n[nH]1**

ion formed,atom,deprotonation enthalpy (kJ/mol)
CSc1cc(Br)n[n-]1,N,1420